Conformers, calculated (gas phase, atoms numbered as in the SMILES, hydrogens last, machine-learned potential, ±0.1 kcal/mol)

C#CCNC(=O)c1cccc(C(N)=O)c1

conformer,shape,energy above the lowest (kcal/mol)
1,C2-C3-N4-C5 179°; C3-N4-C5-O6 -4°; N4-C5-C7-C8 21°; C10-C11-C12-N13 165°; C11-C12-N13-H23 -17°,0.00
2,C2-C3-N4-C5 110°; C3-N4-C5-O6 6°; N4-C5-C7-C8 159°; C10-C11-C12-N13 18°; C11-C12-N13-H23 172°,0.44
3,C2-C3-N4-C5 100°; C3-N4-C5-O6 7°; N4-C5-C7-C8 163°; C10-C11-C12-N13 -17°; C11-C12-N13-H23 -21°,0.62
4,C2-C3-N4-C5 -177°; C3-N4-C5-O6 4°; N4-C5-C7-C8 157°; C10-C11-C12-N13 158°; C11-C12-N13-H23 -23°,0.68

O=C(O)[C@@H]1S[C@@H](/C=C\[C@H]2CCC[C@@H]2[N+](=O)[O-])Cc2snnc21

conformer,shape,energy above the lowest (kcal/mol)
1,O1-C2-O3-H23 -1°; O1-C2-C4-S5 81°; S5-C6-C7-C8 -123°; C7-C8-C9-C10 144°; C12-C13-N14-O15 -54°,0.00
2,O1-C2-O3-H23 -1°; O1-C2-C4-S5 81°; S5-C6-C7-C8 -125°; C7-C8-C9-C10 143°; C12-C13-N14-O15 129°,0.05
3,O1-C2-O3-H23 -1°; O1-C2-C4-S5 -100°; S5-C6-C7-C8 -121°; C7-C8-C9-C10 147°; C12-C13-N14-O15 130°,0.94
4,O1-C2-O3-H23 -8°; O1-C2-C4-S5 89°; S5-C6-C7-C8 -78°; C7-C8-C9-C10 163°; C12-C13-N14-O15 70°; hydrogen bond O3-H···O16 2.24 Å,1.05
5,O1-C2-O3-H23 6°; O1-C2-C4-S5 -93°; S5-C6-C7-C8 -82°; C7-C8-C9-C10 149°; C12-C13-N14-O15 161°,1.60

N#C[C@@H]1SSC[C@H]1F

conformer,shape,energy above the lowest (kcal/mol)
1,differs in other angles,0.00
2,differs in other angles,0.04

ClCC[C@@H](Cl)c1cccs1

conformer,shape,energy above the lowest (kcal/mol)
1,Cl1-C2-C3-C4 -63°; C2-C3-C4-Cl5 178°; C3-C4-C6-C7 120°,0.00
2,Cl1-C2-C3-C4 62°; C2-C3-C4-Cl5 62°; C3-C4-C6-C7 126°,0.18
3,Cl1-C2-C3-C4 -64°; C2-C3-C4-Cl5 177°; C3-C4-C6-C7 -60°,0.93
4,Cl1-C2-C3-C4 -176°; C2-C3-C4-Cl5 176°; C3-C4-C6-C7 125°,1.37
5,Cl1-C2-C3-C4 175°; C2-C3-C4-Cl5 62°; C3-C4-C6-C7 126°,1.44

C=C(C)C(=C)/C=C/CCl

conformer,shape,energy above the lowest (kcal/mol)
1,C1-C2-C4-C5 171°; C2-C4-C6-C7 135°; C6-C7-C8-Cl9 118°,0.00
2,C1-C2-C4-C5 68°; C2-C4-C6-C7 12°; C6-C7-C8-Cl9 117°,0.20
3,C1-C2-C4-C5 -70°; C2-C4-C6-C7 -12°; C6-C7-C8-Cl9 -1°,1.18
4,C1-C2-C4-C5 46°; C2-C4-C6-C7 -143°; C6-C7-C8-Cl9 116°,2.14

C=C(C)C(=C)/C=C\CCl

conformer,shape,energy above the lowest (kcal/mol)
1,C1-C2-C4-C5 172°; C2-C4-C6-C7 127°; C6-C7-C8-Cl9 107°,0.00
2,C1-C2-C4-C5 172°; C2-C4-C6-C7 127°; C6-C7-C8-Cl9 -125°,0.56
3,C1-C2-C4-C5 176°; C2-C4-C6-C7 84°; C6-C7-C8-Cl9 -120°,1.37
4,C1-C2-C4-C5 57°; C2-C4-C6-C7 27°; C6-C7-C8-Cl9 -124°,2.14
5,C1-C2-C4-C5 -45°; C2-C4-C6-C7 130°; C6-C7-C8-Cl9 -125°,2.72